# Conformers of C[Si](C)(C)CNC(=O)[C@@H](N)[Si](C)(C)C, calculated (gas phase, atoms numbered as in the SMILES, hydrogens last, from a machine-learned potential, ±0.1 kcal/mol)

conformer,shape,energy above the lowest (kcal/mol)
1,C1-Si2-C5-N6 167°; Si2-C5-N6-C7 18°; C5-N6-C7-O8 0°; N6-C7-C9-N10 -17°; C7-C9-N10-H28 -82°; hydrogen bond N6-H···N10 2.15 Å,0.00
2,C1-Si2-C5-N6 55°; Si2-C5-N6-C7 95°; C5-N6-C7-O8 -1°; N6-C7-C9-N10 -17°; C7-C9-N10-H28 163°,0.00
3,C1-Si2-C5-N6 -61°; Si2-C5-N6-C7 -100°; C5-N6-C7-O8 -1°; N6-C7-C9-N10 -17°; C7-C9-N10-H28 -80°,0.25
4,C1-Si2-C5-N6 61°; Si2-C5-N6-C7 -135°; C5-N6-C7-O8 3°; N6-C7-C9-N10 -16°; C7-C9-N10-H28 -79°,0.47
5,C1-Si2-C5-N6 -177°; Si2-C5-N6-C7 -172°; C5-N6-C7-O8 5°; N6-C7-C9-N10 -15°; C7-C9-N10-H28 -79°,0.62